## Conformers of C[S@](=O)/C=N/OC(=O)C[S@@](C)=O (calculated, isolated molecules, atoms numbered as in the SMILES, hydrogens last, ±0.4 kJ/mol)

| conformer | shape | energy above the lowest (kJ/mol) |
| --- | --- | --- |
| 1 | C1-S2-C4-N5 -108°; C4-N5-O6-C7 -170°; N5-O6-C7-O8 -1°; O6-C7-C9-S10 -95°; C7-C9-S10-C11 -67° | 0.00 |
| 2 | C1-S2-C4-N5 -38°; C4-N5-O6-C7 -173°; N5-O6-C7-O8 -2°; O6-C7-C9-S10 -97°; C7-C9-S10-C11 -68° | 0.91 |
| 3 | C1-S2-C4-N5 -25°; C4-N5-O6-C7 -178°; N5-O6-C7-O8 2°; O6-C7-C9-S10 96°; C7-C9-S10-C11 73° | 1.82 |
| 4 | C1-S2-C4-N5 -33°; C4-N5-O6-C7 -176°; N5-O6-C7-O8 175°; O6-C7-C9-S10 75°; C7-C9-S10-C11 86° | 3.08 |